Calculated isomers (gas phase, 298.15 K)

C7H7BrN2O (±2 kJ/mol)

isomer: ΔH relative to the lowest isomer listed (kJ/mol)
NC(=O)c1cc(N)cc(Br)c1: 0
CC(=O)Nc1cccc(Br)n1: 15
CC(=O)Nc1cc(Br)ccn1: 20
CC(=O)Nc1ccc(Br)cn1: 23
CC(=O)Nc1ccnc(Br)c1: 37
CC(=O)Nc1ccncc1Br: 38
CC(=O)Nc1ccc(Br)nc1: 44
CC(=O)Nc1cnccc1Br: 48
CC(=O)Nc1cncc(Br)c1: 50
CC(=O)Cc1nccc(Br)n1: 87
N#C[C@@](N)(Br)Cc1ccco1: 167
N#C[C@@](N)(CBr)c1ccco1: 178

C5H8N2O3 (±0.8 kJ/mol)

COC/C=C/C=N/[N+](=O)[O-]: 0
COC/C=C/C=N\[N+](=O)[O-]: 5
COC/C=C\C=N\[N+](=O)[O-]: 8
COC/C=C\C=N/[N+](=O)[O-]: 14

C11H14O3 (±1 kJ/mol)

C#C[C@@]1(O)[C@H](C=C)CCC[C@@H]1C(=O)O: 0
C#C[C@@]1(O)[C@@H](C=C)CCC[C@H]1C(=O)O: 2
C#C[C@]1(O)[C@@H](C(=O)O)CCC[C@@H]1C=C: 5
C#C[C@@]1(O)[C@@H](C(=O)O)CCC[C@@H]1C=C: 8

C13H11NO4 (±1.2 kJ/mol)

CC#C/C(O)=C/C(=O)Cc1ccc([N+](=O)[O-])cc1: 0
CC#C/C(O)=C\C(=O)Cc1ccc([N+](=O)[O-])cc1: 38

C4H5N3O2 (±0.8 kJ/mol)

N#CC/C=N/C[N+](=O)[O-]: 0
N#CC/C=N\C[N+](=O)[O-]: 13

C6H7F (±0.7 kJ/mol)

C#CC/C=C/CF: 0
C#CC/C=C\CF: 12